# Conformers, calculated (gas phase, atoms numbered as in the SMILES, hydrogens last, ±0.1 kcal/mol)

## C#CC/C(=C/N(C)C)C1CC1

conformer	shape	energy above the lowest (kcal/mol)
1	C2-C3-C4-C5 118°; C4-C5-N6-C7 -174°; C3-C4-C9-C10 -70°	0.00
2	C2-C3-C4-C5 112°; C4-C5-N6-C7 -58°; C3-C4-C9-C10 146°	1.01
3	C2-C3-C4-C5 -114°; C4-C5-N6-C7 -11°; C3-C4-C9-C10 128°	1.62

## C#CC/C(=C\N(C)C)C1CC1

conformer	shape	energy above the lowest (kcal/mol)
1	C2-C3-C4-C5 -108°; C4-C5-N6-C7 75°; C3-C4-C9-C10 78°	0.00
2	C2-C3-C4-C5 133°; C4-C5-N6-C7 -155°; C3-C4-C9-C10 -82°	0.91
3	C2-C3-C4-C5 93°; C4-C5-N6-C7 147°; C3-C4-C9-C10 -75°	1.65
4	C2-C3-C4-C5 -92°; C4-C5-N6-C7 -148°; C3-C4-C9-C10 -78°	1.79

## C#CC/C(=C/Oc1ccccc1)C1CC1

conformer	shape	energy above the lowest (kcal/mol)
1	C2-C3-C4-C5 -6°; C4-C5-O6-C7 -148°; C5-O6-C7-C8 24°; C3-C4-C13-C14 -138°	0.00
2	C2-C3-C4-C5 -4°; C4-C5-O6-C7 -144°; C5-O6-C7-C8 22°; C3-C4-C13-C14 -138°	0.00
3	C2-C3-C4-C5 118°; C4-C5-O6-C7 -142°; C5-O6-C7-C8 23°; C3-C4-C13-C14 -140°	0.50
4	C2-C3-C4-C5 115°; C4-C5-O6-C7 59°; C5-O6-C7-C8 18°; C3-C4-C13-C14 -69°	1.09

## C#CC/C(=C\Oc1ccccc1)C1CC1

conformer	shape	energy above the lowest (kcal/mol)
1	C2-C3-C4-C5 -123°; C4-C5-O6-C7 146°; C5-O6-C7-C8 -27°; C3-C4-C13-C14 82°	0.00
2	C2-C3-C4-C5 -116°; C4-C5-O6-C7 -148°; C5-O6-C7-C8 -157°; C3-C4-C13-C14 151°	0.04
3	C2-C3-C4-C5 117°; C4-C5-O6-C7 -145°; C5-O6-C7-C8 27°; C3-C4-C13-C14 83°	0.44
4	C2-C3-C4-C5 111°; C4-C5-O6-C7 -145°; C5-O6-C7-C8 -159°; C3-C4-C13-C14 83°	0.48

## C#CC/C(=C/SC)C1CC1

conformer	shape	energy above the lowest (kcal/mol)
1	C2-C3-C4-C5 -119°; C4-C5-S6-C7 -175°; C3-C4-C8-C9 130°	0.00
2	C2-C3-C4-C5 103°; C4-C5-S6-C7 -177°; C3-C4-C8-C9 45°	0.70

## C#CC/C(=C/c1cccs1)C1CC1

conformer	shape	energy above the lowest (kcal/mol)
1	C2-C3-C4-C5 -118°; C4-C5-C6-C7 -174°; C3-C4-C11-C12 13°	0.00
2	C2-C3-C4-C5 -2°; C4-C5-C6-C7 31°; C3-C4-C11-C12 -63°	0.29
3	C2-C3-C4-C5 120°; C4-C5-C6-C7 30°; C3-C4-C11-C12 -132°	0.60
4	C2-C3-C4-C5 98°; C4-C5-C6-C7 -25°; C3-C4-C11-C12 128°	1.59